# Geometry, calculated (gas phase, Å, at the energy minimum)

32
C10H20OS
C 0.955 0.413 -0.143
H -1.073 2.086 -1.080
C -0.725 -1.336 -0.945
H 1.201 -1.541 0.775
C 1.246 1.871 0.216
H -0.890 -1.538 1.841
H -2.473 0.043 0.462
H 1.164 -1.700 -1.979
H 0.971 2.548 -0.591
C -0.540 0.103 -0.418
H -0.285 1.101 -2.323
C 1.671 -0.133 2.324
C -1.464 0.300 0.794
C -1.151 -0.502 2.053
H -2.037 -0.532 2.687
H 2.269 0.770 2.446
H -0.510 -2.048 -0.148
H 2.162 -0.926 2.888
C -1.010 1.081 -1.502
C 0.092 -1.713 -2.174
H -1.783 -1.456 -1.178
H -0.109 -1.043 -3.010
O -2.288 0.680 -1.985
H -2.630 1.381 -2.540
H 2.678 -0.652 0.557
H -1.487 1.357 1.070
H -0.167 -2.721 -2.497
H 2.316 2.000 0.387
C 1.631 -0.544 0.856
H 0.723 2.180 1.120
H 1.453 0.233 -1.099
S 0.089 0.239 3.138

Structure: CC[C@@]1(CO)CCSCC[C@@H]1C

32
C10H20OS
C -0.924 1.130 -1.913
H 0.824 -1.997 0.067
C 2.701 -1.187 -0.572
C -0.788 -0.008 0.836
H 1.181 0.745 -1.907
H 1.038 3.270 0.716
H -3.699 -1.078 -0.774
H 3.374 -0.354 -0.375
H -2.268 -1.552 1.047
H -1.142 1.934 -1.215
H -3.313 0.479 -0.049
H 1.703 -1.156 1.321
H 0.149 0.312 2.795
H 2.224 1.460 -0.034
H -1.277 -1.769 -0.375
C -2.892 -0.366 -0.597
H 1.602 1.192 1.598
H 0.188 -0.692 -1.930
O 0.511 2.520 0.436
C 0.284 0.296 -1.473
H 3.242 -2.102 -0.337
C 0.537 0.132 0.041
H -0.227 -1.375 2.438
H -1.262 0.975 0.810
H -1.513 -0.252 2.849
H -0.708 1.594 -2.875
H 2.486 -1.198 -1.639
C -0.570 -0.348 2.312
C 1.311 1.347 0.555
C 1.427 -1.107 0.266
C -1.785 -1.014 0.228
S -2.416 0.168 -2.251

Structure: CC[C@@]1(CO)CCSCC[C@H]1C

40
C12H24N2S2
H -0.325 1.632 5.105
H -0.238 2.229 3.600
H -4.600 0.134 1.609
H -3.353 1.102 0.838
C -1.739 -0.733 -0.549
H 0.641 0.017 3.473
C -0.579 -1.386 0.203
H -1.458 -2.151 1.989
H -2.896 0.860 3.227
H 3.560 1.542 -2.739
H 2.630 1.532 -1.256
C -2.684 0.008 2.578
S 0.994 -0.547 -0.173
C -3.546 0.148 1.333
C -0.425 0.199 3.647
S -3.384 -1.148 0.078
H -0.480 -2.423 -0.126
H 0.224 -1.690 2.152
H -1.729 -1.040 -1.593
N -0.701 1.534 4.172
H -2.976 -0.896 3.120
H 0.222 -0.230 -2.437
H 3.544 -0.284 -4.374
H -0.892 0.771 1.658
H -0.759 -0.532 4.387
C -0.733 -1.381 1.724
H 1.000 -1.804 -2.218
N 3.574 -0.983 -2.329
H 2.450 -1.719 -4.077
H 1.745 3.213 -2.917
C 2.361 -0.176 -2.500
H 1.396 1.899 -4.040
C 1.501 2.154 -2.984
C 1.066 -0.742 -1.975
C 2.581 1.307 -2.323
H 3.329 -1.881 -1.924
H 0.534 2.010 -2.503
C -1.175 -0.043 2.337
C 2.962 -0.859 -3.667
H -1.641 0.354 -0.527

Structure: CC[C@@]1(CS[C@@H]2CSCC[C@@H](CN)C2)CN1

40
C12H24N2S2
H -1.693 -0.281 -2.125
H -0.646 -0.324 4.981
H 0.378 -1.849 -1.728
S -0.239 1.527 -2.702
H -0.082 -0.594 -3.737
H 0.023 0.276 2.636
N 3.299 -2.523 -1.782
C 3.310 -1.159 -1.250
H -3.153 0.335 0.534
C 0.607 0.248 -3.663
C -0.293 -0.210 -0.487
H -2.516 2.884 3.139
H -3.699 2.332 1.858
C 2.023 -0.415 -1.605
C -0.840 0.749 3.111
C -2.691 2.296 2.248
H 4.156 -0.636 -1.698
H -1.643 -1.145 3.789
H 2.084 0.563 -1.121
H 1.142 -1.737 -0.156
C -2.497 -0.064 1.306
H 2.709 0.560 -3.374
C -1.865 1.083 2.057
C -1.386 -0.169 4.198
H -0.823 2.772 1.555
N -1.636 2.270 1.215
C 1.959 -0.191 -3.116
H -1.854 1.136 -1.069
H 0.725 0.649 -4.669
H 2.633 -3.091 -1.275
H 2.248 -1.118 -3.617
H 4.202 -2.957 -1.650
H 0.170 0.558 0.136
C -1.143 0.467 -1.550
C 0.804 -1.142 -1.010
H -3.109 -0.666 1.980
H -0.494 1.686 3.555
H -2.280 0.258 4.654
S -1.335 -1.252 0.592
H 3.444 -1.125 -0.162

Structure: CC[C@@]1(CS[C@@H]2CSCC[C@H](CN)C2)CN1

40
C12H24N2S2
H -0.241 2.552 0.205
H 4.565 1.506 1.773
N 1.221 0.977 -1.359
H 1.198 3.155 -1.655
H 0.215 1.084 -1.477
C -0.770 -1.434 2.263
S 0.058 1.101 2.116
S -0.405 -3.135 1.780
H -0.109 -1.278 3.117
H -1.795 -1.359 2.627
H -3.037 -2.508 0.787
H -0.937 0.297 -3.382
H 3.061 2.270 2.266
H -1.672 0.912 -0.109
H -1.683 -1.865 -2.536
H 3.928 2.864 0.846
H -1.320 -4.343 0.025
H 1.002 3.069 1.335
H -2.474 0.415 -2.868
N -1.521 0.273 -2.556
C -1.799 -0.037 0.413
C -2.256 -1.063 -0.628
H 3.508 0.623 -0.287
C -2.425 -2.500 -0.118
C -1.132 -3.275 0.126
C 0.610 2.206 0.794
H -0.340 -1.156 -1.647
H 2.822 2.342 -1.880
H -2.992 -3.045 -0.878
H 2.557 0.136 1.105
H -0.378 -3.016 -0.616
H -2.597 0.118 1.144
C 3.651 1.967 1.401
C 1.668 1.636 -0.122
C 2.875 0.999 0.518
C 1.841 2.315 -1.426
H -3.258 -0.738 -0.936
H 0.285 -0.673 0.535
C -0.527 -0.363 1.196
C -1.396 -1.026 -1.891

Structure: CC[C@@]1(CS[C@H]2CSCC[C@H](CN)C2)CN1

41
C13H21N3O4
C -2.621 -2.533 1.409
H -3.491 -3.083 1.053
C -1.663 0.983 1.086
C 2.715 1.864 -0.916
N 0.652 -1.975 -1.249
C 0.532 -2.238 1.105
O 2.796 2.157 0.254
H 2.464 -0.002 -1.895
C 3.466 2.597 -1.993
C 1.823 0.740 -1.399
H 4.278 3.167 -1.552
O 1.127 0.197 -0.319
H 1.141 1.151 -2.156
H 2.330 -2.590 -0.070
O -2.412 2.891 0.200
H 0.654 2.275 0.721
C -0.765 -0.102 1.593
H 0.202 0.323 1.858
H -3.791 0.248 1.272
H 3.850 1.915 -2.750
C -1.839 -1.969 0.229
C 0.131 -0.764 -0.701
C 1.253 -2.751 -0.157
O 0.116 3.285 -0.869
C -3.082 1.008 0.984
H 1.236 -1.718 1.753
H -2.981 -1.754 2.080
N -3.541 2.109 0.451
H 1.237 -1.860 -2.062
H 0.042 4.242 -0.821
H -1.179 -0.520 2.513
N -0.123 2.890 0.494
H -2.477 -1.279 -0.329
H -0.557 -0.282 -1.402
H 1.085 -3.813 -0.328
H 2.773 3.282 -2.483
H 0.089 -3.050 1.679
C -1.325 2.201 0.576
H -1.592 -2.776 -0.460
C -0.533 -1.245 0.595
H -2.021 -3.222 2.003

Structure: CC[C@@]1(Cc2cnoc2NO)CCN[C@@H]1OCC(C)=O